Proton affinities (computed, gas phase, 298.15 K, ±0.5 kcal/mol):

**NC(=O)c1cccc(CO)c1**

| ion formed | atom | proton affinity (kcal/mol) |
| --- | --- | --- |
| NC(=[OH+])c1cccc(CO)c1 | O | 216.4 |
| NC(=O)c1cccc(C[OH2+])c1 | O | 190.4 |

**CCc1nc(C(N)=O)c[nH]1**

| ion formed | atom | proton affinity (kcal/mol) |
| --- | --- | --- |
| CCc1[nH]cc(C(N)=O)[nH+]1 | N | 227.3 |
| CCc1nc(C(N)=[OH+])c[nH]1 | O | 221.6 |